**Acidities (computed, isolated molecules, 298.15 K, ±1.9 kJ/mol)**

O=CC1CCCSC1

{"ion_formed": "O=C[C-]1CCCSC1", "atom": "C", "deprotonation_enthalpy_kj_per_mol": 1492.7}

FC(F)C1CNOC1

{"ion_formed": "FC(F)C1C[N-]OC1", "atom": "N", "deprotonation_enthalpy_kj_per_mol": 1568.9}

CC(=O)OCP

{"ion_formed": "[CH2-]C(=O)OCP", "atom": "C", "deprotonation_enthalpy_kj_per_mol": 1538.0}

CC#CC=C(C)S(C)=O

{"ion_formed": "[CH2-]S(=O)C(C)=CC#CC", "atom": "C", "deprotonation_enthalpy_kj_per_mol": 1548.8}

CS(=O)CC(O)CO

{"ion_formed": "CS(=O)CC([O-])CO", "atom": "O", "deprotonation_enthalpy_kj_per_mol": 1478.1}
{"ion_formed": "CS(=O)CC(O)C[O-]", "atom": "O", "deprotonation_enthalpy_kj_per_mol": 1495.1}
{"ion_formed": "CS(=O)[CH-]C(O)CO", "atom": "C", "deprotonation_enthalpy_kj_per_mol": 1515.6}
{"ion_formed": "[CH2-]S(=O)CC(O)CO", "atom": "C", "deprotonation_enthalpy_kj_per_mol": 1520.7}

NCC=CF

{"ion_formed": "[NH-]CC=CF", "atom": "N", "deprotonation_enthalpy_kj_per_mol": 1633.7}